## Reaction enthalpies from bond strengths (computed, gas phase, 298.15 K, bond dissociation enthalpies in kJ/mol, from a machine-learned potential, ±2 kJ/mol)

COCC=CCCO + ammonia, N -> COCC(N)=CCCO + hydrogen, [H][H]
Broken: C-H in COCC=CCCO 457.6, N-H in ammonia, N 448.6
Formed: C-N in COCC(N)=CCCO 434.2, H-H in hydrogen, [H][H] 435.4
ΔH = 906.2 - 869.6 = 36.6 kJ/mol